Reaction thermochemistry (computed, isolated molecules, 298.15 K, ±0.7 kcal/mol)

reaction: type; heat of reaction (kcal/mol); Gibbs energy of reaction (kcal/mol); log10 K
- COC(=O)C(Cl)COC(F)(F)F + O → CO + O=C(O)C(Cl)COC(F)(F)F: hydrolysis of the C(=O)-O bond; 5.9; 4.5; -3.3
- COC(=O)C(Cl)Cc1cccs1 + O → CO + O=C(O)C(Cl)Cc1cccs1: hydrolysis of the C(=O)-O bond; 5.7; 4.4; -3.2